Bond dissociation enthalpies (computed, isolated molecules, 298.15 K, some bonds left out, machine-learned potential, ±0.5 kcal/mol)

CN(C)C=CCN:

bond: radicals formed; bond dissociation enthalpy (kcal/mol)
C-N: [CH3] + C[N]C=CCN; 67.3
C-N: C[N]C + [CH]=CCN; 95.5
C-C: [CH]=CN(C)C + [CH2]N; 94.2
C-N: [CH2]C=CN(C)C + [NH2]; 69.4
C-H: [CH2]N(C)C=CCN + [H]; 90.8
C-H: CN(C)[C]=CCN + [H]; 106.6
C-H: CN(C)C=[C]CN + [H]; 110.8
C-H: CN(C)C=C[CH]N + [H]; 78.8
N-H: CN(C)C=CC[NH] + [H]; 100.3

CCC(=N)OCC1CO1:

C-C: [CH3] + [CH2]C(=N)OCC1CO1; 83.7
C-C: [CH2]C + N=[C]OCC1CO1; 94.1
C-O: CC[C]=N + [O]CC1CO1; 98.0
C-O: CCC(=N)[O] + [CH2]C1CO1; 76.2
C-C: [CH2]OC(=N)CC + [CH]1CO1; 94.8
C-H: [CH2]CC(=N)OCC1CO1 + [H]; 102.0
C-H: C[CH]C(=N)OCC1CO1 + [H]; 94.6
N-H: CCC(=[N])OCC1CO1 + [H]; 98.1
C-H: CCC(=N)O[CH]C1CO1 + [H]; 95.9
C-H: CCC(=N)OC[C]1CO1 + [H]; 103.4
C-H: CCC(=N)OCC1[CH]O1 + [H]; 103.4

C#Cc1ccc(N)[nH]1:

C-C: [C]#C + Nc1cc[c][nH]1; 148.0
C-N: C#Cc1cc[c][nH]1 + [NH2]; 108.8
C-H: [C]#Cc1ccc(N)[nH]1 + [H]; 115.7
C-H: C#Cc1[c]cc(N)[nH]1 + [H]; 119.7
C-H: C#Cc1c[c]c(N)[nH]1 + [H]; 119.8
N-H: C#Cc1ccc([NH])[nH]1 + [H]; 77.6
N-H: C#CC1=CC=C(N)[N]1 + [H]; 77.7

FCc1ncccc1F:

C-F: [F] + [CH2]c1ncccc1F; 98.3
C-C: [CH2]F + Fc1[c]nccc1; 99.2
C-F: FCc1[c]cccn1 + [F]; 124.6
C-H: F[CH]c1ncccc1F + [H]; 89.1
C-H: FCc1n[c]ccc1F + [H]; 108.8
C-H: FCc1nc[c]cc1F + [H]; 113.4
C-H: FCc1ncc[c]c1F + [H]; 114.9

O=C1CC(F)CCN1:

C-F: O=C1C[CH]CCN1 + [F]; 114.4
C-H: O=C1[CH]C(F)CCN1 + [H]; 96.4
C-H: O=C1C[C](F)CCN1 + [H]; 99.1
C-H: O=C1CC(F)[CH]CN1 + [H]; 101.4
C-H: O=C1CC(F)C[CH]N1 + [H]; 91.8
N-H: O=C1CC(F)CC[N]1 + [H]; 108.1

CN(C)CCCC#N:

C-N: [CH3] + C[N]CCCC#N; 77.7
C-N: C[N]C + [CH2]CCC#N; 80.5
C-C: [CH2]N(C)C + [CH2]CC#N; 83.5
C-C: [CH2]CN(C)C + [CH2]C#N; 84.2
C-C: [CH2]CCN(C)C + [C]#N; 122.3
C-H: [CH2]N(C)CCCC#N + [H]; 92.4
C-H: CN(C)[CH]CCC#N + [H]; 92.5
C-H: CN(C)C[CH]CC#N + [H]; 100.4
C-H: CN(C)CC[CH]C#N + [H]; 93.3

CC(=O)ON=CS(C)=O:

C-C: [CH3] + CS(=O)C=NO[C]=O; 93.7
C-O: C[C]=O + CS(=O)C=N[O]; 70.7
C-S: [CH]=NOC(C)=O + C[S]=O; 54.4
C-S: CC(=O)ON=C[S]=O + [CH3]; 51.3
C-H: [CH2]C(=O)ON=CS(C)=O + [H]; 99.0
C-H: CC(=O)ON=[C]S(C)=O + [H]; 102.5
C-H: [CH2]S(=O)C=NOC(C)=O + [H]; 101.6

OCCc1ncon1:

C-O: [OH] + [CH2]Cc1ncon1; 96.4
C-C: [CH2]O + [CH2]c1ncon1; 80.3
C-C: [CH2]CO + [c]1ncon1; 114.8
O-H: [O]CCc1ncon1 + [H]; 107.2
C-H: O[CH]Cc1ncon1 + [H]; 94.8
C-H: OC[CH]c1ncon1 + [H]; 92.9
C-H: OCCc1n[c]on1 + [H]; 119.1